## Proton affinities (computed, isolated molecules, 298.15 K, ±2 kJ/mol)

### CCC1CCC(=O)C(C(F)(F)F)C1

{"ion_formed": "CCC1CCC(=[OH+])C(C(F)(F)F)C1", "atom": "O", "proton_affinity_kj_per_mol": 807.2}

### NC1CCC(=O)C([N+](=O)[O-])C1

{"ion_formed": "[NH3+]C1CCC(=O)C([N+](=O)[O-])C1", "atom": "N", "proton_affinity_kj_per_mol": 896.5}
{"ion_formed": "NC1CCC(=[OH+])C([N+](=O)[O-])C1", "atom": "O", "proton_affinity_kj_per_mol": 819.0}

### CN(C)c1cscc1C(=O)O

{"ion_formed": "C[NH+](C)c1cscc1C(=O)O", "atom": "N", "proton_affinity_kj_per_mol": 963.3}

### CC(=O)Nc1c[nH]c(NC(C)=O)n1

{"ion_formed": "CC(=O)Nc1nc(NC(C)=[OH+])c[nH]1", "atom": "O", "proton_affinity_kj_per_mol": 948.7}
{"ion_formed": "CC(=O)Nc1c[nH]c(NC(C)=O)[nH+]1", "atom": "N", "proton_affinity_kj_per_mol": 937.7}
{"ion_formed": "CC(=O)Nc1c[nH]c(NC(C)=[OH+])n1", "atom": "O", "proton_affinity_kj_per_mol": 899.1}

### NCc1nc(C2CC2)cc(C(F)(F)F)n1

{"ion_formed": "NCc1nc(C2CC2)cc(C(F)(F)F)[nH+]1", "atom": "N", "proton_affinity_kj_per_mol": 940.7}
{"ion_formed": "NCc1nc(C(F)(F)F)cc(C2CC2)[nH+]1", "atom": "N", "proton_affinity_kj_per_mol": 937.8}
{"ion_formed": "[NH3+]Cc1nc(C2CC2)cc(C(F)(F)F)n1", "atom": "N", "proton_affinity_kj_per_mol": 935.1}

### Cc1cccnc1C

{"ion_formed": "Cc1ccc[nH+]c1C", "atom": "N", "proton_affinity_kj_per_mol": 959.5}

### C=CCOC(C=C)CC#N

{"ion_formed": "C=CCOC(C=C)CC#[NH+]", "atom": "N", "proton_affinity_kj_per_mol": 812.7}
{"ion_formed": "C=CC[OH+]C(C=C)CC#N", "atom": "O", "proton_affinity_kj_per_mol": 812.3}

### C=CCNc1cccc(F)c1

{"ion_formed": "C=CC[NH2+]c1cccc(F)c1", "atom": "N", "proton_affinity_kj_per_mol": 903.8}

### CSCCCCCC(N)=O

{"ion_formed": "CSCCCCCC(N)=[OH+]", "atom": "O", "proton_affinity_kj_per_mol": 931.2}
{"ion_formed": "C[SH+]CCCCCC(N)=O", "atom": "S", "proton_affinity_kj_per_mol": 882.1}

### NCCC=CC(=O)CBr

{"ion_formed": "[NH3+]CCC=CC(=O)CBr", "atom": "N", "proton_affinity_kj_per_mol": 955.9}